Conformers (calculated, gas phase, atoms numbered as in the SMILES, hydrogens last, from a machine-learned potential, ±0.1 kcal/mol)

**Cc1ccnc(CN)c1**

conformer	shape	relative energy (kcal/mol)
1	N5-C6-C7-N8 52°; C6-C7-N8-H17 63°	0.00
2	N5-C6-C7-N8 -161°; C6-C7-N8-H17 -171°	0.44
3	N5-C6-C7-N8 109°; C6-C7-N8-H17 -64°	1.15
4	N5-C6-C7-N8 117°; C6-C7-N8-H17 -176°	3.04

**Cc1ccnc(CO)c1**

conformer	shape	relative energy (kcal/mol)
1	N5-C6-C7-O8 0°; C6-C7-O8-H17 -1°; hydrogen bond O8-H···N5 1.97 Å	0.00
2	N5-C6-C7-O8 -164°; C6-C7-O8-H17 69°	2.20
3	N5-C6-C7-O8 178°; C6-C7-O8-H17 -180°	2.22